Conformers, calculated (isolated molecules, atoms numbered as in the SMILES, hydrogens last, ±0.1 kcal/mol)

**C#C[C@@]1(N/C=N\O)OC[C@@H](N)[C@@H](COc2cc3n[nH]cc3cn2)O1**

conformer: shape | ΔE (kcal/mol)
1: C2-C3-N4-C5 65°; C3-N4-C5-N6 -160°; C5-N6-O7-H28 177°; C9-C10-N11-H32 65°; C10-C12-C13-O14 -49°; C2 on C3 equatorial; N4 on C3 axial; N11 on C10 axial; C13 on C12 equatorial | 0.00
2: C2-C3-N4-C5 66°; C3-N4-C5-N6 -158°; C5-N6-O7-H28 178°; C9-C10-N11-H32 51°; C10-C12-C13-O14 -65°; C2 on C3 equatorial; N4 on C3 axial; N11 on C10 axial; C13 on C12 equatorial | 1.06
3: C2-C3-N4-C5 64°; C3-N4-C5-N6 -158°; C5-N6-O7-H28 176°; C9-C10-N11-H32 63°; C10-C12-C13-O14 -170°; C2 on C3 equatorial; N4 on C3 axial; N11 on C10 axial; C13 on C12 equatorial | 1.08
4: C2-C3-N4-C5 66°; C3-N4-C5-N6 -157°; C5-N6-O7-H28 177°; C9-C10-N11-H32 166°; C10-C12-C13-O14 54°; C2 on C3 equatorial; N4 on C3 axial; N11 on C10 axial; C13 on C12 equatorial | 3.60
5: C2-C3-N4-C5 66°; C3-N4-C5-N6 -158°; C5-N6-O7-H28 177°; C9-C10-N11-H32 56°; C10-C12-C13-O14 48°; C2 on C3 equatorial; N4 on C3 axial; N11 on C10 axial; C13 on C12 equatorial | 4.16

**C#C[C@@]1(N/C=N\O)OC[C@@H](N)[C@H](COc2cc3n[nH]cc3cn2)O1**

1: C2-C3-N4-C5 178°; C3-N4-C5-N6 127°; C5-N6-O7-H28 -150°; C9-C10-N11-H32 74°; C10-C12-C13-O14 -41°; C2 on C3 axial; N4 on C3 equatorial; N11 on C10 equatorial; C13 on C12 equatorial; hydrogen bond O7-H···N18 1.97 Å | 0.00
2: C2-C3-N4-C5 -180°; C3-N4-C5-N6 -161°; C5-N6-O7-H28 179°; C9-C10-N11-H32 -169°; C10-C12-C13-O14 170°; C2 on C3 axial; N4 on C3 equatorial; N11 on C10 equatorial; C13 on C12 equatorial | 2.25
3: C2-C3-N4-C5 56°; C3-N4-C5-N6 158°; C5-N6-O7-H28 -177°; C9-C10-N11-H32 64°; C10-C12-C13-O14 63°; C2 on C3 axial; N4 on C3 equatorial; N11 on C10 equatorial; C13 on C12 equatorial | 2.26
4: C2-C3-N4-C5 180°; C3-N4-C5-N6 161°; C5-N6-O7-H28 -178°; C9-C10-N11-H32 -50°; C10-C12-C13-O14 89°; C2 on C3 axial; N4 on C3 equatorial; N11 on C10 equatorial; C13 on C12 equatorial | 3.18
5: C2-C3-N4-C5 -78°; C3-N4-C5-N6 156°; C5-N6-O7-H28 -178°; C9-C10-N11-H32 -180°; C10-C12-C13-O14 -55° | 5.61

**C#C[C@@]1(N/C=N\O)OC[C@H](N)[C@@H](COc2cc3n[nH]cc3cn2)O1**

1: C2-C3-N4-C5 -62°; C3-N4-C5-N6 -154°; C5-N6-O7-H28 160°; C9-C10-N11-H32 -176°; C10-C12-C13-O14 -167°; hydrogen bond O7-H···N18 2.27 Å | 0.00
2: C2-C3-N4-C5 -56°; C3-N4-C5-N6 161°; C5-N6-O7-H28 -178°; C9-C10-N11-H32 -49°; C10-C12-C13-O14 57° | 2.16
3: C2-C3-N4-C5 72°; C3-N4-C5-N6 -158°; C5-N6-O7-H28 178°; C9-C10-N11-H32 -173°; C10-C12-C13-O14 -168° | 2.27
4: C2-C3-N4-C5 -58°; C3-N4-C5-N6 -159°; C5-N6-O7-H28 179°; C9-C10-N11-H32 -175°; C10-C12-C13-O14 -60° | 2.74
5: C2-C3-N4-C5 59°; C3-N4-C5-N6 -163°; C5-N6-O7-H28 175°; C9-C10-N11-H32 168°; C10-C12-C13-O14 177°; C2 on C3 equatorial; N4 on C3 axial; N11 on C10 equatorial; C13 on C12 equatorial | 3.94